**Bond lengths and angles, computed (isolated molecules, atoms numbered as in the SMILES, hydrogens last)**

C=C[C@@H](CF)N/C=C\C1CC1:

bond	length (Å)
C1=C2	1.331
C2-C3	1.500
C3-C4	1.514
C4-F5	1.391
C3-N6	1.455
N6-C7	1.393
C7=C8	1.340
C8-C9	1.485
C9-C10	1.511
C10-C11	1.501
C11-C9	1.504

angle	value (degrees)
C1-C2-C3	123.7
C2-C3-C4	108.8
C2-C3-N6	111.0
C4-C3-N6	108.0
C3-C4-F5	109.5
C3-N6-C7	117.2
N6-C7-C8	125.2
C7-C8-C9	123.7
C8-C9-C10	119.7
C8-C9-C11	119.2
C10-C9-C11	59.7
C9-C10-C11	59.9
C10-C11-C9	60.4

COOC(=O)CC(C)(C)C:

bond	length (Å)
C1-O2	1.419
O2-O3	1.440
O3-C4	1.371
C4=O5	1.196
C4-C6	1.504
C6-C7	1.543
C7-C8	1.527
C7-C9	1.526
C7-C10	1.527

angle	value (degrees)
C1-O2-O3	106.7
O2-O3-C4	110.9
O3-C4-O5	124.2
O3-C4-C6	108.6
O5-C4-C6	127.2
C4-C6-C7	112.8
C6-C7-C8	107.3
C6-C7-C9	110.7
C6-C7-C10	110.1
C8-C7-C9	109.3
C8-C7-C10	109.5
C9-C7-C10	109.9

CCOC(=O)/C=C\Br:

bond	length (Å)
C1-C2	1.507
C2-O3	1.439
O3-C4	1.346
C4=O5	1.204
C4-C6	1.477
C6=C7	1.333
C7-Br8	1.867

angle	value (degrees)
C1-C2-O3	107.2
C2-O3-C4	114.7
O3-C4-O5	123.8
O3-C4-C6	109.5
O5-C4-C6	126.7
C4-C6-C7	126.5
C6-C7-Br8	126.9

CC(C)c1cc(Br)on1:

bond	length (Å)
C1-C2	1.527
C2-C3	1.527
C2-C4	1.495
C4:C5	1.426
C5:C6	1.352
C6-Br7	1.850
C6:O8	1.334
O8:N9	1.405
N9:C4	1.309

angle	value (degrees)
C1-C2-C3	111.1
C1-C2-C4	110.5
C3-C2-C4	110.6
C2-C4-C5	128.3
C2-C4-N9	120.0
C5-C4-N9	111.7
C4-C5-C6	102.8
C5-C6-Br7	131.5
C5-C6-O8	111.8
Br7-C6-O8	116.7
C6-O8-N9	107.6
O8-N9-C4	106.1